# Electron affinities of radicals (computed, isolated molecules, 298.15 K, ±3 kJ/mol)

{"radical": "[O]c1cccc(CCCl)c1", "anion": "[O-]c1cccc(CCCl)c1", "electron_affinity_kj_per_mol": 243}
{"radical": "[CH2]S(=O)(=O)c1ccc(CCO)cc1C#CCl", "anion": "[CH2-]S(=O)(=O)c1ccc(CCO)cc1C#CCl", "electron_affinity_kj_per_mol": 248}
{"radical": "CS(=O)(=O)c1ccc(CC[O])cc1C#CCl", "anion": "CS(=O)(=O)c1ccc(CC[O-])cc1C#CCl", "electron_affinity_kj_per_mol": 249}